Relaxed molecules: calculated positions (Å); atoms in the order of the SMILES, hydrogens last

atom x y z
C1 2.016 3.494 -0.835
C2 2.249 2.116 -0.292
O3 2.885 1.895 0.714
C4 1.653 0.956 -1.089
C5 2.810 0.096 -1.569
O6 3.041 -0.114 -2.732
C7 0.761 0.137 -0.194
C8 -0.487 -0.234 -0.508
Si9 -1.585 -1.246 0.611
C10 -3.101 -0.241 1.035
C11 -2.098 -2.796 -0.295
C12 -0.644 -1.680 2.163
H13 0.943 3.684 -0.898
H14 2.411 3.555 -1.850
H15 2.493 4.234 -0.201
H16 1.111 1.308 -1.964
H17 3.434 -0.327 -0.765
H18 1.207 -0.145 0.755
H19 -0.867 0.086 -1.477
H20 -3.642 0.055 0.135
H21 -2.833 0.666 1.578
H22 -3.787 -0.816 1.659
H23 -1.231 -3.403 -0.556
H24 -2.627 -2.554 -1.218
H25 -2.763 -3.405 0.320
H26 -0.331 -0.786 2.704
H27 0.247 -2.268 1.940
H28 -1.271 -2.269 2.833

Bonds of each atom but hydrogen, with their lengths:
C1: C2 1.499, H13 1.092, H14 1.091, H15 1.085
C2: C1 1.499, O3 1.211, C4 1.528
O3: C2 1.211
C4: C2 1.528, C5 1.519, C7 1.506, H16 1.088
C5: C4 1.519, O6 1.204, H17 1.102
O6: C5 1.204
C7: C4 1.506, C8 1.339, H18 1.086
C8: C7 1.339, Si9 1.866, H19 1.089
Si9: C8 1.866, C10 1.868, C11 1.867, C12 1.866
C10: Si9 1.868, H20 1.091, H21 1.091, H22 1.091
C11: Si9 1.867, H23 1.090, H24 1.091, H25 1.091
C12: Si9 1.866, H26 1.091, H27 1.091, H28 1.090

Double bonds: C2=O3, C5=O6, C7=C8

C4 [C@@H]: H16, C5, C7 clockwise seen from C2
C7=C8 E: C4 and Si9 on opposite sides

SMILES: CC(=O)[C@@H](C=O)/C=C/[Si](C)(C)C

atom x y z
O1 -2.041 2.999 -1.986
C2 -0.894 2.433 -1.530
C3 -0.741 1.748 -0.397
C4 0.583 1.175 0.003
O5 1.080 1.806 1.180
C6 0.494 -0.310 0.273
C7 0.132 -1.166 -0.767
C8 0.033 -2.536 -0.563
C9 0.297 -3.032 0.702
F10 0.200 -4.357 0.910
C11 0.657 -2.214 1.754
C12 0.757 -0.843 1.531
H13 -2.747 2.824 -1.359
H14 -0.077 2.598 -2.219
H15 -1.574 1.588 0.279
H16 1.289 1.332 -0.821
H17 0.982 2.752 1.054
H18 -0.080 -0.759 -1.746
H19 -0.247 -3.212 -1.358
H20 0.855 -2.644 2.724
H21 1.042 -0.183 2.335

Bonds of each atom but hydrogen, with their lengths:
O1: C2 1.358, H13 0.960
C2: O1 1.358, C3 1.333, H14 1.081
C3: C2 1.333, C4 1.497, H15 1.085
C4: C3 1.497, O5 1.425, C6 1.512, H16 1.096
O5: C4 1.425, H17 0.959
C6: C4 1.512, C7 1.395, C12 1.391
C7: C6 1.395, C8 1.389, H18 1.081
C8: C7 1.389, C9 1.384, H19 1.080
C9: C8 1.384, F10 1.345, C11 1.380
F10: C9 1.345
C11: C9 1.380, C12 1.393, H20 1.079
C12: C6 1.391, C11 1.393, H21 1.079

Double bond: C2=C3
Aromatic bonds: C6:C7, C6:C12, C7:C8, C8:C9, C9:C11, C11:C12

C4 [C@@H]: H16, O5, C6 clockwise seen from C3
C2=C3 E: O1 and C4 on opposite sides

SMILES: O/C=C/[C@@H](O)c1ccc(F)cc1

atom x y z
N1 2.887 0.332 1.085
C2 1.598 -0.029 0.819
O3 1.121 -1.051 1.293
C4 0.898 0.883 -0.099
C5 -0.415 0.813 -0.368
O6 -0.929 1.722 -1.232
C7 -1.384 -0.165 0.228
C8 -1.562 -1.412 -0.614
Cl9 -2.312 -1.028 -2.203
H10 3.226 1.245 0.854
H11 3.377 -0.204 1.778
H12 1.471 1.651 -0.601
H13 -1.780 1.402 -1.547
H14 -2.348 0.330 0.362
H15 -1.009 -0.487 1.196
H16 -0.607 -1.884 -0.819
H17 -2.228 -2.119 -0.130

Bonds of each atom but hydrogen, with their lengths:
N1: C2 1.365, H10 1.001, H11 1.004
C2: N1 1.365, O3 1.223, C4 1.471
O3: C2 1.223
C4: C2 1.471, C5 1.342, H12 1.082
C5: C4 1.342, O6 1.355, C7 1.500
O6: C5 1.355, H13 0.962
C7: C5 1.500, C8 1.515, H14 1.092, H15 1.087
C8: C7 1.515, Cl9 1.799, H16 1.085, H17 1.085
Cl9: C8 1.799

Double bonds: C2=O3, C4=C5

C4=C5 E: C2 and O6 on opposite sides

SMILES: NC(=O)/C=C(/O)CCCl

atom x y z
N1 -0.350 4.391 0.335
C2 0.015 3.299 0.462
C3 0.472 1.957 0.634
C4 -0.042 0.941 -0.074
C5 0.374 -0.452 0.071
C6 0.404 -1.356 -1.155
C7 -0.645 -1.554 -0.132
O8 -0.531 -2.710 0.635
H9 1.253 1.798 1.364
H10 -0.818 1.153 -0.803
H11 1.126 -0.660 0.821
H12 0.128 -0.923 -2.103
H13 1.191 -2.092 -1.179
H14 -1.656 -1.249 -0.372
H15 -0.920 -2.542 1.496

Bonds of each atom but hydrogen, with their lengths:
N1: C2 1.158
C2: N1 1.158, C3 1.428
C3: C2 1.428, C4 1.341, H9 1.081
C4: C3 1.341, C5 1.461, H10 1.086
C5: C4 1.461, C6 1.524, C7 1.515, H11 1.082
C6: C5 1.524, C7 1.479, H12 1.078, H13 1.078
C7: C5 1.515, C6 1.479, O8 1.392, H14 1.083
O8: C7 1.392, H15 0.960

Double bond: C3=C4
Triple bond: N1#C2

C3=C4 E: C2 and C5 on opposite sides

SMILES: N#C/C=C/[C@@H]1C[C@H]1O

atom x y z
C1 1.147 2.876 -1.455
C2 0.701 2.873 0.005
C3 0.447 4.308 0.461
C4 1.793 2.256 0.878
C5 -0.594 2.065 0.191
O6 -1.614 2.716 -0.572
C7 -0.494 0.630 -0.217
C8 -0.671 -0.386 0.638
C9 -0.602 -1.817 0.337
C10 -0.220 -2.321 -0.912
C11 -0.178 -3.682 -1.156
C12 -0.519 -4.598 -0.156
N13 -0.417 -5.970 -0.387
C14 -0.894 -4.109 1.094
C15 -0.931 -2.741 1.330
H16 1.415 1.875 -1.794
H17 0.361 3.263 -2.100
H18 2.029 3.507 -1.568
H19 1.364 4.893 0.379
H20 0.122 4.333 1.502
H21 -0.321 4.781 -0.146
H22 2.028 1.240 0.564
H23 1.486 2.225 1.925
H24 2.702 2.855 0.811
H25 -0.851 2.107 1.257
H26 -2.398 2.163 -0.531
H27 -0.301 0.445 -1.268
H28 -0.887 -0.142 1.676
H29 0.056 -1.641 -1.707
H30 0.130 -4.046 -2.128
H31 -0.512 -6.238 -1.352
H32 -0.997 -6.536 0.210
H33 -1.152 -4.802 1.885
H34 -1.226 -2.382 2.307

Bonds of each atom but hydrogen, with their lengths:
C1: C2 1.527, H16 1.090, H17 1.088, H18 1.090
C2: C1 1.527, C3 1.527, C4 1.528, C5 1.538
C3: C2 1.527, H19 1.091, H20 1.091, H21 1.087
C4: C2 1.528, H22 1.089, H23 1.092, H24 1.091
C5: C2 1.538, O6 1.431, C7 1.495, H25 1.097
O6: C5 1.431, H26 0.960
C7: C5 1.495, C8 1.340, H27 1.084
C8: C7 1.340, C9 1.464, H28 1.088
C9: C8 1.464, C10 1.400, C15 1.396
C10: C9 1.400, C11 1.383, H29 1.082
C11: C10 1.383, C12 1.398, H30 1.083
C12: C11 1.398, N13 1.395, C14 1.394
N13: C12 1.395, H31 1.006, H32 1.007
C14: C12 1.394, C15 1.389, H33 1.083
C15: C9 1.396, C14 1.389, H34 1.082

Double bond: C7=C8
Aromatic bonds: C9:C10, C9:C15, C10:C11, C11:C12, C12:C14, C14:C15

C5 [C@@H]: H25, O6, C7 clockwise seen from C2
C7=C8 E: C5 and C9 on opposite sides

SMILES: CC(C)(C)[C@@H](O)/C=C/c1ccc(N)cc1

atom x y z
C1 1.752 0.920 2.530
C2 1.941 -0.508 2.037
C3 1.788 -0.627 0.531
C4 0.362 -0.477 0.046
O5 -0.581 -0.439 0.813
C6 0.196 -0.404 -1.426
C7 -0.916 0.003 -2.054
C8 -2.169 0.463 -1.435
C9 -3.448 0.012 -1.998
O10 -2.957 1.314 -2.285
H11 2.482 1.588 2.071
H12 1.879 0.982 3.609
H13 0.756 1.285 2.288
H14 2.931 -0.867 2.319
H15 1.213 -1.162 2.518
H16 2.405 0.112 0.011
H17 2.133 -1.602 0.172
H18 1.058 -0.675 -2.022
H19 -0.924 0.032 -3.138
H20 -2.144 0.750 -0.396
H21 -3.444 -0.674 -2.835
H22 -4.314 -0.027 -1.350

Bonds of each atom but hydrogen, with their lengths:
C1: C2 1.522, H11 1.091, H12 1.088, H13 1.088
C2: C1 1.522, C3 1.518, H14 1.090, H15 1.090
C3: C2 1.518, C4 1.514, H16 1.094, H17 1.095
C4: C3 1.514, O5 1.216, C6 1.483
O5: C4 1.216
C6: C4 1.483, C7 1.340, H18 1.082
C7: C6 1.340, C8 1.471, H19 1.084
C8: C7 1.471, C9 1.468, O10 1.438, H20 1.078
C9: C8 1.468, O10 1.421, H21 1.082, H22 1.082
O10: C8 1.438, C9 1.421

Double bonds: C4=O5, C6=C7

C6=C7 Z: C4 and C8 on the same side

SMILES: CCCC(=O)/C=C\[C@@H]1CO1